**Computed geometry and vibrations of CC(=O)O/C=C\C=C/C#N, C7H7NO2 (gas phase, Å, at the energy minimum)**

17
C7H7NO2
C -0.629 0.697 0.543
C -0.750 -2.989 0.382
H -0.228 -3.812 -0.082
H 1.700 1.940 -2.333
N -2.753 -3.590 1.904
H 2.794 1.825 -0.962
H 0.478 -1.535 -0.475
C -1.018 -0.565 0.759
O 0.440 0.958 -0.276
C -1.855 -3.323 1.221
O 0.203 3.180 0.079
C 0.783 2.275 -0.449
H -1.866 -0.719 1.411
H 2.218 3.425 -1.496
H -1.103 1.564 0.974
C -0.369 -1.714 0.172
C 1.954 2.382 -1.371

Vibrational wavenumbers, cm⁻¹: 40, 45, 80, 84, 131, 146, 256, 270, 338, 415, 427, 582, 590, 604, 648, 742, 764, 820, 907, 950, 962, 1000, 1001, 1070, 1072, 1153, 1237, 1244, 1267, 1372, 1411, 1454, 1480, 1487, 1626, 1700, 1832, 2269, 3068, 3143, 3188, 3195, 3202, 3218, 3242
Zero-point energy: 79.7 kcal/mol
Entropy at 298.15 K (vibrations below 60 cm^-1 counted as 60): 429.8 J/(mol K)
Rotational constants (GHz): 4.928, 0.481, 0.439